# Proton affinities, computed (isolated molecules, 298.15 K, machine-learned potential, ±0.5 kcal/mol)

## ClC1CNCCO1

ion formed,atom,proton affinity (kcal/mol)
ClC1C[NH2+]CCO1,N,217.3
ClC1CNCC[OH+]1,O,186.9

## O=[N+]([O-])C1CCCN1

ion formed,atom,proton affinity (kcal/mol)
O=[N+]([O-])C1CCC[NH2+]1,N,210.2

## CP(C)CC[N+](C)(C)[O-]

ion formed,atom,proton affinity (kcal/mol)
C[PH+](C)CC[N+](C)(C)[O-],P,248.7

## CO[SiH2]C=O

ion formed,atom,proton affinity (kcal/mol)
CO[SiH2]C=[OH+],O,193.5
C[OH+][SiH2]C=O,O,191.4

## CSCCC(C)CO

ion formed,atom,proton affinity (kcal/mol)
C[SH+]CCC(C)CO,S,212.1

## O=C(Cl)c1nnns1

ion formed,atom,proton affinity (kcal/mol)
O=C(Cl)c1[nH+]nns1,N,189.0
O=C(Cl)c1n[nH+]ns1,N,188.5
O=C(Cl)c1nn[nH+]s1,N,180.3
[OH+]=C(Cl)c1nnns1,O,170.2

## CSC1(C)CCCC1

ion formed,atom,proton affinity (kcal/mol)
C[SH+]C1(C)CCCC1,S,207.7

## Cc1cnc(P(C)C)s1

ion formed,atom,proton affinity (kcal/mol)
Cc1c[nH+]c(P(C)C)s1,N,226.9
Cc1cnc([PH+](C)C)s1,P,226.1